## Effects of one substituent, computed (isolated molecules, 298.15 K, ±0.5 kcal/mol)

### Bond dissociation enthalpy

substituent,molecule,product,bond dissociation enthalpy (kcal/mol)
hydroxymethyl,O=CCNCCO,[CH2]C=O + [NH]CCO,74.7
isopropyl,CC(C)CNCC=O,CC(C)C[NH] + [CH2]C=O,75.1
carboxy,O=CCNCC(=O)O,[CH2]C=O + [NH]CC(=O)O,75.2
aminomethyl,NCCNCC=O,[NH]CCN + [CH2]C=O,75.2
ethyl,CCCNCC=O,CCC[NH] + [CH2]C=O,75.3
H,CNCC=O,C[NH] + [CH2]C=O,75.4
amino,NCNCC=O,[NH]CN + [CH2]C=O,75.4
methyl,CCNCC=O,CC[NH] + [CH2]C=O,75.6
benzyl,O=CCNCCc1ccccc1,[CH2]C=O + [NH]CCc1ccccc1,75.7
methoxycarbonyl,COC(=O)CNCC=O,COC(=O)C[NH] + [CH2]C=O,75.7
cyclopropyl,O=CCNCC1CC1,[CH2]C=O + [NH]CC1CC1,76.1
vinyl,C=CCNCC=O,C=CC[NH] + [CH2]C=O,76.4
phenyl,O=CCNCc1ccccc1,[CH2]C=O + [NH]Cc1ccccc1,76.5
trifluoromethyl,O=CCNCC(F)(F)F,[CH2]C=O + [NH]CC(F)(F)F,76.7
methylthio,CSCNCC=O,CSC[NH] + [CH2]C=O,77.3
cyano,N#CCNCC=O,N#CC[NH] + [CH2]C=O,78.1
acetamido,CC(=O)NCNCC=O,CC(=O)NC[NH] + [CH2]C=O,78.7
fluoro,O=CCNCF,[CH2]C=O + [NH]CF,78.8
chloro,O=CCNCCl,[CH2]C=O + [NH]CCl,79.8
acetoxy,CC(=O)OCNCC=O,CC(=O)OC[NH] + [CH2]C=O,80.2

### Deprotonation enthalpy

substituent,molecule,product,deprotonation enthalpy (kcal/mol)
4-pyridyl,O=C(Cc1ccncc1)C(O)O,O=C([CH-]c1ccncc1)C(O)O,329.7
trifluoromethoxy,O=C(COC(F)(F)F)C(O)O,O=C([CH-]OC(F)(F)F)C(O)O,338.9
propynyl,CC#CCC(=O)C(O)O,CC#C[CH-]C(=O)C(O)O,340.4
chloro,O=C(CCl)C(O)O,O=C([CH-]Cl)C(O)O,341.5
acetoxy,CC(=O)OCC(=O)C(O)O,CC(=O)O[CH-]C(=O)C(O)O,343.1
aminomethyl,NCCC(=O)C(O)O,NC[CH-]C(=O)C(O)O,350.0
H,CC(=O)C(O)O,[CH2-]C(=O)C(O)O,353.3

### Proton affinity

substituent,molecule,product,proton affinity (kcal/mol)
H,O=CCC(=O)CCl,O=C(CCl)CC=[OH+],194.1
mercapto,O=C(S)CC(=O)CCl,O=C(CCl)CC(=[OH+])S,198.4
carboxymethyl,O=C(O)CC(=O)CC(=O)CCl,O=C(O)CC(=[OH+])CC(=O)CCl,202.1
methoxy,COC(=O)CC(=O)CCl,COC(=[OH+])CC(=O)CCl,203.1
isopropyl,CC(C)C(=O)CC(=O)CCl,CC(C)C(=[OH+])CC(=O)CCl,204.4
dimethylamino,CN(C)C(=O)CC(=O)CCl,CN(C)C(=[OH+])CC(=O)CCl,220.9